Reaction enthalpies from bond strengths, calculated (gas phase, 298.15 K, bond dissociation enthalpies in kcal/mol, machine-learned potential, ±0.6 kcal/mol)

CC(=O)ON1CCN([N+](=O)[O-])CC1 + hydrogen bromide (Br) → CC(=O)ON1CCN(Br)CC1 + O=[NH+][O-]; broken N-N in CC(=O)ON1CCN([N+](=O)[O-])CC1 47.2, Br-H in hydrogen bromide (Br) 87.2; formed N-Br in CC(=O)ON1CCN(Br)CC1 46.7, N-H in O=[NH+][O-] 70.4; ΔH 134.4 - 117.1 = 17.3 kcal/mol